**Tautomeric equilibria, computed (isolated molecules, 298.15 K, machine-learned potential, ±0.4 kcal/mol)**

| tautomer A | tautomer B | ΔH (A to B) (kcal/mol) | ΔG (A to B) (kcal/mol) |
| --- | --- | --- | --- |
| CCC=NC(O)=CC#N | CCC=NC(=O)CC#N | -7.0 | -7.6 |